Deprotonation enthalpies of CCC1CCCC(S)O1, calculated (gas phase, 298.15 K, ±2 kJ/mol)

{"ion_formed": "CCC1CCCC([S-])O1", "atom": "S", "deprotonation_enthalpy_kj_per_mol": 1456.5}